Deprotonation enthalpies (computed, isolated molecules, 298.15 K, ±2 kJ/mol)

**N#CC(CC1CO1)C1CCC1**

ion formed: atom, deprotonation enthalpy (kJ/mol)
N#C[C-](CC1CO1)C1CCC1: C, 1537

**N#CC(CC=O)C(F)F**

N#CC([CH-]C=O)C(F)F: C, 1423
N#C[C-](CC=O)C(F)F: C, 1441

**N#CC(CF)C(N)=O**

N#C[C-](CF)C(N)=O: C, 1395
N#CC(CF)C([NH-])=O: N, 1435

**N#CC(CN)CBr**

N#CC(C[NH-])CBr: N, 1576